Geometry (calculated, isolated molecules, Å, at the energy minimum)

COC(=O)C/C=C\c1cccc(S)c1, C11H12O2S:

26
COC(=O)C/C=C\c1cccc(S)c1 C11H12O2S
C -1.1331 1.2791 -0.2245
H -2.9221 2.4566 -0.0472
C 0.2532 1.3233 -0.3858
H 1.3927 -3.8338 -1.3870
C 0.9233 2.5441 -0.4274
C 1.3783 -4.1910 -0.3607
H 0.7255 4.6846 -0.3595
O 1.7704 -1.6267 -0.0360
H 2.3828 -4.1371 0.0498
H 0.2009 -0.3722 1.5568
C 0.2073 3.7359 -0.3280
C -1.8458 2.4804 -0.1523
C -0.2398 -1.3228 1.2708
C 0.7933 -2.0994 0.4910
H 0.8144 0.4068 -0.5006
C -1.8662 0.0047 -0.1585
H -2.8373 0.0029 -0.6409
C -1.1761 3.6955 -0.1987
H 0.9956 -5.2035 -0.3107
O 0.4775 -3.3999 0.4250
C -1.4909 -1.1237 0.4594
H 2.8926 1.3147 -0.5505
H -0.4858 -1.8928 2.1664
S 2.6738 2.6325 -0.6210
H -1.7316 4.6201 -0.1309
H -2.1530 -1.9781 0.4009

Rotational constants (GHz): 0.960, 0.357, 0.270

COC(=O)C/C=C/c1cccc(SC)c1, C12H14O2S:

29
COC(=O)C/C=C/c1cccc(SC)c1 C12H14O2S
C -0.9066 0.2115 -1.6963
H -1.4473 0.1386 -0.7653
H 1.2338 -2.3335 2.0850
H 2.5215 -1.2279 1.6428
C 1.8938 0.1782 5.1785
C 1.4532 -1.2894 1.8396
H 2.2207 -0.1938 -2.9373
O 0.0736 0.0450 3.3032
C 1.1632 0.0333 -2.9142
C 0.4618 -0.0929 -1.7171
C -3.8174 0.7549 -1.2431
H 2.2605 -0.6118 -0.6300
H 1.6527 1.2201 4.9865
O 2.1516 -0.5070 3.9471
H 2.8078 0.0948 5.7544
H -3.3039 1.4128 -0.5458
H -1.3498 1.0518 -4.9517
H -0.4256 -0.7875 0.8235
C 0.6433 -0.8473 0.6645
H -4.8785 0.9914 -1.2381
S -3.2675 1.0309 -2.9292
C 1.1245 -0.4997 3.0836
C -1.5594 0.6201 -2.8520
H 1.0639 -0.2880 5.7030
H 1.0620 0.5364 -4.9993
C 1.1835 -0.5335 -0.5170
H -3.6842 -0.2842 -0.9499
C 0.5106 0.4431 -4.0742
C -0.8418 0.7334 -4.0513

Rotational constants (GHz): 0.966, 0.205, 0.174